Conformers (computed, gas phase, atoms numbered as in the SMILES, hydrogens last, from a machine-learned potential, ±0.1 kcal/mol)

**CO[C@@H]1[C@H](C)[C@@]1(B(O)O)N(C)c1ccc2ccccc2c1**

conformer: shape | energy above the lowest (kcal/mol)
- 1: C1-O2-C3-C4 -86°; C4-C6-B7-O8 115°; C6-B7-O8-H30 177°; C6-B7-O9-H31 -5°; C4-C6-N10-C11 -66°; hydrogen bond O9-H···O2 1.88 Å | 0.00
- 2: C1-O2-C3-C4 -86°; C4-C6-B7-O8 -57°; C6-B7-O8-H30 -8°; C6-B7-O9-H31 178°; C4-C6-N10-C11 145°; hydrogen bond O8-H···O2 1.87 Å | 1.56
- 3: C1-O2-C3-C4 -84°; C4-C6-B7-O8 122°; C6-B7-O8-H30 178°; C6-B7-O9-H31 -7°; C4-C6-N10-C11 149°; hydrogen bond O9-H···O2 1.86 Å | 1.63
- 4: C1-O2-C3-C4 -87°; C4-C6-B7-O8 -6°; C6-B7-O8-H30 -177°; C6-B7-O9-H31 -177°; C4-C6-N10-C11 132° | 7.83

**CO[C@@H]1[C@H](C)[C@]1(B(O)O)N(C)c1ccc2ccccc2c1**

- 1: C1-O2-C3-C4 -88°; C4-C6-B7-O8 36°; C6-B7-O8-H30 -179°; C6-B7-O9-H31 7°; C4-C6-N10-C11 -128° | 0.00
- 2: C1-O2-C3-C4 -88°; C4-C6-B7-O8 -145°; C6-B7-O8-H30 7°; C6-B7-O9-H31 -179°; C4-C6-N10-C11 -127° | 0.02
- 3: C1-O2-C3-C4 -166°; C4-C6-B7-O8 -152°; C6-B7-O8-H30 -5°; C6-B7-O9-H31 178°; C4-C6-N10-C11 62° | 2.56
- 4: C1-O2-C3-C4 175°; C4-C6-B7-O8 49°; C6-B7-O8-H30 4°; C6-B7-O9-H31 180°; C4-C6-N10-C11 67° | 5.65

**CO[C@@H]1[C@@H](C(=O)Nc2cc(CO)c3conc3c2)C[C@@H]1C**

- 1: C1-O2-C3-C4 -176°; C3-C4-C5-O6 120°; C4-C5-N7-C8 177°; C5-N7-C8-C9 -179°; C9-C10-C11-O12 134° | 0.00
- 2: C1-O2-C3-C4 -76°; C3-C4-C5-O6 48°; C4-C5-N7-C8 178°; C5-N7-C8-C9 179°; C9-C10-C11-O12 133° | 1.19
- 3: C1-O2-C3-C4 -175°; C3-C4-C5-O6 123°; C4-C5-N7-C8 176°; C5-N7-C8-C9 11°; C9-C10-C11-O12 140° | 1.23
- 4: C1-O2-C3-C4 -74°; C3-C4-C5-O6 43°; C4-C5-N7-C8 -179°; C5-N7-C8-C9 -4°; C9-C10-C11-O12 -134° | 1.34
- 5: C1-O2-C3-C4 -74°; C3-C4-C5-O6 46°; C4-C5-N7-C8 -178°; C5-N7-C8-C9 -22°; C9-C10-C11-O12 -141° | 2.46

**CO[C@@H]1[C@@H](C)C[C@H]1C(=O)Nc1cc(CO)c2conc2c1**

- 1: C1-O2-C3-C4 -76°; C6-C7-C8-O9 -20°; C7-C8-N10-C11 -179°; C8-N10-C11-C12 179°; C12-C13-C14-O15 11° | 0.00
- 2: C1-O2-C3-C4 -179°; C6-C7-C8-O9 50°; C7-C8-N10-C11 179°; C8-N10-C11-C12 1°; C12-C13-C14-O15 -133° | 0.17
- 3: C1-O2-C3-C4 -179°; C6-C7-C8-O9 52°; C7-C8-N10-C11 177°; C8-N10-C11-C12 27°; C12-C13-C14-O15 -132° | 0.24
- 4: C1-O2-C3-C4 -74°; C6-C7-C8-O9 48°; C7-C8-N10-C11 179°; C8-N10-C11-C12 8°; C12-C13-C14-O15 136° | 0.86
- 5: C1-O2-C3-C4 -177°; C6-C7-C8-O9 128°; C7-C8-N10-C11 -179°; C8-N10-C11-C12 5°; C12-C13-C14-O15 134° | 1.04

**CO[C@@H]1[C@H](C)C[C@@H]1C(=O)Nc1cc(CO)c2conc2c1**

- 1: C1-O2-C3-C4 -78°; C6-C7-C8-O9 43°; C7-C8-N10-C11 177°; C8-N10-C11-C12 32°; C12-C13-C14-O15 -133°; hydrogen bond N10-H···O2 1.88 Å | 0.00
- 2: C1-O2-C3-C4 -94°; C6-C7-C8-O9 84°; C7-C8-N10-C11 178°; C8-N10-C11-C12 -9°; C12-C13-C14-O15 133°; hydrogen bond N10-H···O2 1.83 Å | 1.79
- 3: C1-O2-C3-C4 -168°; C6-C7-C8-O9 126°; C7-C8-N10-C11 -174°; C8-N10-C11-C12 -23°; C12-C13-C14-O15 140°; hydrogen bond N10-H···O2 2.09 Å | 2.96
- 4: C1-O2-C3-C4 -95°; C6-C7-C8-O9 86°; C7-C8-N10-C11 178°; C8-N10-C11-C12 -179°; C12-C13-C14-O15 -136°; hydrogen bond N10-H···O2 1.85 Å | 3.06
- 5: C1-O2-C3-C4 -95°; C6-C7-C8-O9 88°; C7-C8-N10-C11 177°; C8-N10-C11-C12 0°; C12-C13-C14-O15 -140°; hydrogen bond N10-H···O2 1.84 Å | 3.06

**CO[C@@H]1[C@@H](C)CC[C@@H]2O[C@@H](C)N[C@@H]2N1C**

- 1: C1-O2-C3-C4 -172° | 0.00
- 2: C1-O2-C3-C4 -160° | 1.78
- 3: C1-O2-C3-C4 -155° | 2.77
- 4: C1-O2-C3-C4 -82°; hydrogen bond N12-H···O2 2.04 Å | 3.32